# Electron affinities of radicals, computed (isolated molecules, 298.15 K, ±1.9 kJ/mol)

radical: anion | electron affinity (kJ/mol)
C#CC1CCC=C1C[O]: C#CC1CCC=C1C[O-] | 198.3
[S]C1C=CC1: [S-]C1C=CC1 | 204.9
[C]#CC1C=CCC1: [C-]#CC1C=CCC1 | 282.1
[C]#CC1CCC=C1CO: [C-]#CC1CCC=C1CO | 325.9